# Computed isomers (gas phase, 298.15 K, machine-learned potential, ±0.2 kcal/mol)

## C9H10OS

{"isomer": "C=C(/C=C\\c1cccs1)CO", "enthalpy_above_the_lowest_of_these_kcal_per_mol": 5.6}
{"isomer": "C=C(/C=C/c1cccs1)CO", "enthalpy_above_the_lowest_of_these_kcal_per_mol": 0.0}

## C8H13NO

{"isomer": "C=C[C@@H]1CC[C@@H]1NC(C)=O", "enthalpy_above_the_lowest_of_these_kcal_per_mol": 0.7}
{"isomer": "C=C[C@@H]1CC[C@H]1NC(C)=O", "enthalpy_above_the_lowest_of_these_kcal_per_mol": 0.0}

## C15H25N5O2S

{"isomer": "CN[C@@]1(NC(=O)Nc2cc[nH]c2)CC[C@@H]2SC[C@@H](NO)C[C@@]21C", "enthalpy_above_the_lowest_of_these_kcal_per_mol": 5.1}
{"isomer": "CN[C@@]1(NC(=O)Nc2cc[nH]c2)CC[C@H]2SC[C@@H](NO)C[C@@]21C", "enthalpy_above_the_lowest_of_these_kcal_per_mol": 3.0}
{"isomer": "CN[C@@]1(NC(=O)Nc2cc[nH]c2)CC[C@@H]2SC[C@H](NO)C[C@@]21C", "enthalpy_above_the_lowest_of_these_kcal_per_mol": 0.2}
{"isomer": "CN[C@@]1(NC(=O)Nc2cc[nH]c2)CC[C@@H]2SC[C@@H](NO)C[C@]21C", "enthalpy_above_the_lowest_of_these_kcal_per_mol": 0.0}